Conformers (calculated, gas phase, atoms numbered as in the SMILES, hydrogens last, machine-learned potential, ±0.1 kcal/mol)

CN(CCl)[C@@H](CCOB(O)O)[C@H]1CNC[C@H]1CO

| conformer | shape | ΔE (kcal/mol) |
| --- | --- | --- |
| 1 | C1-N2-C3-Cl4 68°; C1-N2-C5-C6 151°; N2-C5-C6-C7 -50°; C5-C6-C7-O8 -56°; C6-C7-O8-B9 133° | 0.00 |
| 2 | C1-N2-C3-Cl4 68°; C1-N2-C5-C6 -48°; N2-C5-C6-C7 -174°; C5-C6-C7-O8 170°; C6-C7-O8-B9 177° | 2.76 |
| 3 | C1-N2-C3-Cl4 -149°; C1-N2-C5-C6 -57°; N2-C5-C6-C7 89°; C5-C6-C7-O8 -176°; C6-C7-O8-B9 -172° | 6.41 |
| 4 | C1-N2-C3-Cl4 -67°; C1-N2-C5-C6 103°; N2-C5-C6-C7 -70°; C5-C6-C7-O8 -178°; C6-C7-O8-B9 -172° | 6.56 |
| 5 | C1-N2-C3-Cl4 72°; C1-N2-C5-C6 90°; N2-C5-C6-C7 -62°; C5-C6-C7-O8 -172°; C6-C7-O8-B9 -175° | 10.82 |

CN(CCl)C(F)(F)n1nc([N+](=O)[O-])nc1F

| conformer | shape | ΔE (kcal/mol) |
| --- | --- | --- |
| 1 | C1-N2-C3-Cl4 -66°; C1-N2-C5-F6 -170°; N2-C5-N8-N9 -65°; N9-C10-N11-O12 7° | 0.00 |
| 2 | C1-N2-C3-Cl4 -66°; C1-N2-C5-F6 54°; N2-C5-N8-N9 -34°; N9-C10-N11-O12 -178° | 1.51 |
| 3 | C1-N2-C3-Cl4 -72°; C1-N2-C5-F6 -63°; N2-C5-N8-N9 60°; N9-C10-N11-O12 169° | 1.55 |
| 4 | C1-N2-C3-Cl4 -57°; C1-N2-C5-F6 -157°; N2-C5-N8-N9 91°; N9-C10-N11-O12 -2° | 1.70 |
| 5 | C1-N2-C3-Cl4 -84°; C1-N2-C5-F6 169°; N2-C5-N8-N9 -16°; N9-C10-N11-O12 -177° | 2.18 |

CN(CCl)[C@@]1(N)C[C@@H]2[C@H](C#Cc3ccco3)SC[C@@H]2N1C

| conformer | shape | ΔE (kcal/mol) |
| --- | --- | --- |
| 1 | C1-N2-C3-Cl4 64°; C1-N2-C5-N6 177°; N2-C5-N6-H27 -70° | 0.00 |
| 2 | C1-N2-C3-Cl4 -63°; C1-N2-C5-N6 -58°; N2-C5-N6-H27 -36° | 1.01 |
| 3 | C1-N2-C3-Cl4 -81°; C1-N2-C5-N6 177°; N2-C5-N6-H27 -174° | 4.31 |
| 4 | C1-N2-C3-Cl4 -56°; C1-N2-C5-N6 -175°; N2-C5-N6-H27 61° | 5.38 |
| 5 | C1-N2-C3-Cl4 -67°; C1-N2-C5-N6 69°; N2-C5-N6-H27 49° | 5.62 |

CN(CCl)[C@@]1(N)C[C@H]2[C@H](C#Cc3ccco3)SC[C@@H]2N1C

| conformer | shape | ΔE (kcal/mol) |
| --- | --- | --- |
| 1 | C1-N2-C3-Cl4 65°; C1-N2-C5-N6 -177°; N2-C5-N6-H27 -69° | 0.00 |
| 2 | C1-N2-C3-Cl4 -67°; C1-N2-C5-N6 -65°; N2-C5-N6-H27 -62° | 1.78 |
| 3 | C1-N2-C3-Cl4 68°; C1-N2-C5-N6 -54°; N2-C5-N6-H27 176° | 1.89 |
| 4 | C1-N2-C3-Cl4 68°; C1-N2-C5-N6 -53°; N2-C5-N6-H27 175° | 1.94 |
| 5 | C1-N2-C3-Cl4 -64°; C1-N2-C5-N6 -66°; N2-C5-N6-H27 76° | 2.42 |